Conformers (computed, isolated molecules, atoms numbered as in the SMILES, hydrogens last, ±0.004 eV):

O=[N+]([O-])c1ccc([C@H]2CC[C@H]2CCO)cc1

{"conformer": "1", "shape": "O1-N2-C4-C5 -180°; C6-C7-C8-C9 15°; C10-C11-C12-C13 -78°; C11-C12-C13-O14 -64°; C12-C13-O14-H29 179°", "relative_energy_ev": 0.000}
{"conformer": "2", "shape": "O1-N2-C4-C5 0°; C6-C7-C8-C9 165°; C10-C11-C12-C13 -69°; C11-C12-C13-O14 -63°; C12-C13-O14-H29 -179°", "relative_energy_ev": 0.004}
{"conformer": "3", "shape": "O1-N2-C4-C5 -180°; C6-C7-C8-C9 -32°; C10-C11-C12-C13 -170°; C11-C12-C13-O14 -57°; C12-C13-O14-H29 -62°", "relative_energy_ev": 0.010}
{"conformer": "4", "shape": "O1-N2-C4-C5 1°; C6-C7-C8-C9 -169°; C10-C11-C12-C13 -78°; C11-C12-C13-O14 -63°; C12-C13-O14-H29 -68°", "relative_energy_ev": 0.012}
{"conformer": "5", "shape": "O1-N2-C4-C5 -180°; C6-C7-C8-C9 -167°; C10-C11-C12-C13 -76°; C11-C12-C13-O14 179°; C12-C13-O14-H29 -179°", "relative_energy_ev": 0.031}

OCC/C=C/C=C/[C@H]1CO1

{"conformer": "1", "shape": "H11-O1-C2-C3 51°; O1-C2-C3-C4 -63°; C2-C3-C4-C5 106°; C4-C5-C6-C7 179°; C6-C7-C8-C9 152°", "relative_energy_ev": 0.000}
{"conformer": "2", "shape": "H11-O1-C2-C3 -51°; O1-C2-C3-C4 64°; C2-C3-C4-C5 -106°; C4-C5-C6-C7 179°; C6-C7-C8-C9 -68°", "relative_energy_ev": 0.023}
{"conformer": "3", "shape": "H11-O1-C2-C3 -175°; O1-C2-C3-C4 64°; C2-C3-C4-C5 121°; C4-C5-C6-C7 -180°; C6-C7-C8-C9 -67°", "relative_energy_ev": 0.082}
{"conformer": "4", "shape": "H11-O1-C2-C3 62°; O1-C2-C3-C4 -180°; C2-C3-C4-C5 -116°; C4-C5-C6-C7 180°; C6-C7-C8-C9 -68°", "relative_energy_ev": 0.090}
{"conformer": "5", "shape": "H11-O1-C2-C3 -66°; O1-C2-C3-C4 -62°; C2-C3-C4-C5 -124°; C4-C5-C6-C7 180°; C6-C7-C8-C9 -68°", "relative_energy_ev": 0.095}

OCC/C=C\C=C/[C@H]1CO1

{"conformer": "1", "shape": "H11-O1-C2-C3 -56°; O1-C2-C3-C4 65°; C2-C3-C4-C5 -98°; C4-C5-C6-C7 -176°; C6-C7-C8-C9 150°", "relative_energy_ev": 0.000}
{"conformer": "2", "shape": "H11-O1-C2-C3 -53°; O1-C2-C3-C4 64°; C2-C3-C4-C5 -96°; C4-C5-C6-C7 179°; C6-C7-C8-C9 -86°", "relative_energy_ev": 0.052}
{"conformer": "3", "shape": "H11-O1-C2-C3 -178°; O1-C2-C3-C4 -176°; C2-C3-C4-C5 -100°; C4-C5-C6-C7 -178°; C6-C7-C8-C9 151°", "relative_energy_ev": 0.063}
{"conformer": "4", "shape": "H11-O1-C2-C3 -177°; O1-C2-C3-C4 62°; C2-C3-C4-C5 112°; C4-C5-C6-C7 -177°; C6-C7-C8-C9 148°", "relative_energy_ev": 0.070}
{"conformer": "5", "shape": "H11-O1-C2-C3 -67°; O1-C2-C3-C4 59°; C2-C3-C4-C5 87°; C4-C5-C6-C7 180°; C6-C7-C8-C9 71°", "relative_energy_ev": 0.137}

OCC/C=C\C=C\[C@H]1CO1

{"conformer": "1", "shape": "H11-O1-C2-C3 -55°; O1-C2-C3-C4 64°; C2-C3-C4-C5 -95°; C4-C5-C6-C7 180°; C6-C7-C8-C9 151°", "relative_energy_ev": 0.000}
{"conformer": "2", "shape": "H11-O1-C2-C3 57°; O1-C2-C3-C4 -65°; C2-C3-C4-C5 97°; C4-C5-C6-C7 178°; C6-C7-C8-C9 150°", "relative_energy_ev": 0.003}
{"conformer": "3", "shape": "H11-O1-C2-C3 53°; O1-C2-C3-C4 -63°; C2-C3-C4-C5 98°; C4-C5-C6-C7 -179°; C6-C7-C8-C9 -64°", "relative_energy_ev": 0.025}
{"conformer": "4", "shape": "H11-O1-C2-C3 -54°; O1-C2-C3-C4 65°; C2-C3-C4-C5 -99°; C4-C5-C6-C7 180°; C6-C7-C8-C9 -71°", "relative_energy_ev": 0.039}
{"conformer": "5", "shape": "H11-O1-C2-C3 176°; O1-C2-C3-C4 -63°; C2-C3-C4-C5 -117°; C4-C5-C6-C7 179°; C6-C7-C8-C9 -68°", "relative_energy_ev": 0.094}

CC(=O)NN1CCC(S)CC1

{"conformer": "1", "shape": "C1-C2-N4-N5 -177°; C2-N4-N5-C6 -65°; C7-C8-S9-H21 62°; N4 on N5 equatorial; S9 on C8 axial", "relative_energy_ev": 0.000}
{"conformer": "2", "shape": "C1-C2-N4-N5 0°; C2-N4-N5-C6 -118°; C7-C8-S9-H21 63°; N4 on N5 equatorial; S9 on C8 axial", "relative_energy_ev": 0.013}
{"conformer": "3", "shape": "C1-C2-N4-N5 1°; C2-N4-N5-C6 118°; C7-C8-S9-H21 62°; N4 on N5 equatorial; S9 on C8 axial", "relative_energy_ev": 0.023}
{"conformer": "4", "shape": "C1-C2-N4-N5 -177°; C2-N4-N5-C6 -66°; C7-C8-S9-H21 -65°; N4 on N5 equatorial; S9 on C8 axial", "relative_energy_ev": 0.060}
{"conformer": "5", "shape": "C1-C2-N4-N5 9°; C2-N4-N5-C6 108°; C7-C8-S9-H21 59°; N4 on N5 axial; S9 on C8 axial", "relative_energy_ev": 0.106}

OCCC[C@H]1C[C@@H](S)NCC[C@H]1Br

{"conformer": "1", "shape": "H14-O1-C2-C3 177°; O1-C2-C3-C4 -63°; C2-C3-C4-C5 -179°; C3-C4-C5-C6 73°; C6-C7-S8-H25 55°", "relative_energy_ev": 0.000}
{"conformer": "2", "shape": "H14-O1-C2-C3 -73°; O1-C2-C3-C4 65°; C2-C3-C4-C5 -174°; C3-C4-C5-C6 -180°; C6-C7-S8-H25 -165°", "relative_energy_ev": 0.008}
{"conformer": "3", "shape": "H14-O1-C2-C3 63°; O1-C2-C3-C4 179°; C2-C3-C4-C5 -171°; C3-C4-C5-C6 -178°; C6-C7-S8-H25 -51°", "relative_energy_ev": 0.048}
{"conformer": "4", "shape": "H14-O1-C2-C3 -179°; O1-C2-C3-C4 -176°; C2-C3-C4-C5 -57°; C3-C4-C5-C6 -177°; C6-C7-S8-H25 -54°", "relative_energy_ev": 0.070}
{"conformer": "5", "shape": "H14-O1-C2-C3 -178°; O1-C2-C3-C4 64°; C2-C3-C4-C5 -173°; C3-C4-C5-C6 178°; C6-C7-S8-H25 66°", "relative_energy_ev": 0.100}